Heats of reaction, calculated (isolated molecules, 298.15 K, ±3 kJ/mol)

| reaction | type | reaction enthalpy (kJ/mol) | Gibbs energy of reaction (kJ/mol) | log10 K |
| --- | --- | --- | --- | --- |
| C=C(C)COC(=O)CC(=O)O + O ⇌ C=C(C)CO + O=C(O)CC(=O)O | hydrolysis of the C(=O)-O bond | 20 | 13 | -2.3 |
| C=C(C)COC(=O)CC(=O)O + Br ⇌ CC(C)(Br)COC(=O)CC(=O)O | addition of hydrogen bromide to the C=C bond | -83 | -35 | 6.2 |
| C=C(C)COC(=O)CCO + ClCl ⇌ C=C(C)C(Cl)OC(=O)CCO + Cl | chlorination of a saturated carbon | -125 | -122 | 21.4 |
| C=C(C)COC(=O)CCO + Cl ⇌ CC(C)(Cl)COC(=O)CCO | addition of hydrogen chloride to the C=C bond | -74 | -26 | 4.5 |
| C=CCC(=O)OCB(O)O + O ⇌ CC(O)CC(=O)OCB(O)O | addition of water to the C=C bond | -67 | -17 | 2.9 |
| C=CCC(=O)OCB(O)O + ClCl ⇌ C=CC(Cl)C(=O)OCB(O)O + Cl | chlorination of a saturated carbon | -105 | -102 | 17.9 |